Bond lengths and angles of C=C/C=C(\NC(C)=O)C(=O)CC#N, calculated (isolated molecules, atoms numbered as in the SMILES, hydrogens last):

bond: length (Å)
- C1=C2: 1.340
- C2-C3: 1.446
- C3=C4: 1.348
- C4-N5: 1.406
- N5-C6: 1.369
- C6-C7: 1.503
- C6=O8: 1.217
- C4-C9: 1.494
- C9=O10: 1.209
- C9-C11: 1.530
- C11-C12: 1.460
- C12#N13: 1.156

angle: value (degrees)
- C1-C2-C3: 122.4
- C2-C3-C4: 125.2
- C3-C4-N5: 121.9
- C3-C4-C9: 117.9
- N5-C4-C9: 120.1
- C4-N5-C6: 123.0
- N5-C6-C7: 114.9
- N5-C6-O8: 121.4
- C7-C6-O8: 123.7
- C4-C9-O10: 120.9
- C4-C9-C11: 120.9
- O10-C9-C11: 118.2
- C9-C11-C12: 115.6
- C11-C12-N13: 179.6